**Geometry and vibrations, calculated (gas phase, Å, at the energy minimum)**

OB(O)C1=C[C@@H]1Br, C3H4BBrO2:

Frequencies (harmonic, cm-1): 44, 64, 184, 230, 304, 383, 517, 556, 591, 620, 642, 670, 782, 961, 1006, 1025, 1038, 1062, 1160, 1240, 1346, 1455, 1771, 3180, 3285, 3818, 3853
Zero-point energy: 1.970 eV
Entropy at 298.15 K (vibrations below 60 cm^-1 counted as 60): 373.6 J/(mol K)
Rotational constants (GHz): 3.923, 0.891, 0.747

11
OB(O)C1=C[C@@H]1Br
O 0.8442 1.7452 -0.5532
B 0.6676 0.9275 0.5171
O 1.1755 1.2556 1.7270
C -0.1278 -0.3925 0.3346
C -0.2794 -1.6935 0.3188
C -1.2181 -0.9510 -0.5049
Br -0.9786 -0.9016 -2.4613
H 0.4436 1.4044 -1.3579
H 1.6450 2.0925 1.7013
H 0.0984 -2.6644 0.5792
H -2.2703 -0.8222 -0.3009

C1CS[C@@H]2CNC[C@@H]2C1, C7H13NS:

Frequencies (harmonic, cm-1): 61, 131, 186, 266, 284, 338, 355, 430, 557, 601, 675, 707, 723, 785, 835, 863, 889, 919, 928, 976, 994, 1022, 1053, 1059, 1089, 1116, 1132, 1184, 1194, 1205, 1249, 1272, 1286, 1297, 1309, 1321, 1358, 1369, 1384, 1390, 1411, 1464, 1470, 1488, 1496, 1508, 1521, 2993, 3020, 3032, 3035, 3040, 3054, 3064, 3066, 3082, 3086, 3105, 3107, 3551
Zero-point energy: 5.355 eV
Entropy at 298.15 K (vibrations below 60 cm^-1 counted as 60): 375.7 J/(mol K)
Rotational constants (GHz): 2.220, 1.341, 0.987

22
C1CS[C@@H]2CNC[C@@H]2C1
C 0.9193 1.0891 1.5586
C 1.5110 -0.2970 1.7525
S 1.5423 -1.2244 0.2047
C -0.2258 -1.1815 -0.2049
C -0.3611 -1.5329 -1.6995
N -0.4985 -0.2547 -2.4307
C -0.3657 0.8279 -1.4475
C -0.8287 0.2240 -0.1234
C -0.5474 1.0177 1.1485
H 0.9967 1.6488 2.4936
H 1.5056 1.6244 0.8104
H 0.9485 -0.8563 2.5037
H 2.5476 -0.2456 2.0823
H -0.7487 -1.8917 0.4355
H -1.2353 -2.1637 -1.8649
H 0.5132 -2.0832 -2.0494
H -1.4231 -0.2100 -2.8329
H -0.9585 1.6898 -1.7505
H 0.6783 1.1365 -1.3838
H -1.9148 0.0921 -0.1995
H -0.9457 2.0273 1.0269
H -1.1090 0.5633 1.9703

O[C@@H]1CCC[C@@H]2CC[C@@H]21, C8H14O:

Frequencies (harmonic, cm-1): 127, 173, 225, 255, 297, 348, 378, 417, 442, 553, 590, 661, 759, 800, 857, 893, 912, 920, 941, 962, 975, 1012, 1054, 1076, 1080, 1116, 1125, 1158, 1191, 1208, 1219, 1254, 1261, 1268, 1276, 1284, 1312, 1346, 1358, 1371, 1376, 1393, 1404, 1431, 1485, 1492, 1496, 1503, 1513, 3013, 3018, 3024, 3041, 3055, 3058, 3062, 3068, 3081, 3082, 3091, 3112, 3126, 3818
Zero-point energy: 5.716 eV
Entropy at 298.15 K (vibrations below 60 cm^-1 counted as 60): 364.9 J/(mol K)
Rotational constants (GHz): 2.208, 1.727, 1.124

23
O[C@@H]1CCC[C@@H]2CC[C@@H]21
O -0.0215 1.0537 2.5316
C -0.4452 0.1556 1.5116
C 0.4763 -1.0479 1.3902
C 0.0200 -1.9570 0.2529
C 0.1346 -1.2166 -1.0743
C -0.7371 0.0381 -1.1125
C -0.0434 1.2156 -1.8358
C 0.5165 1.6686 -0.4658
C -0.6392 0.8751 0.1916
H 0.7996 1.4561 2.2376
H -1.4199 -0.2048 1.8501
H 1.4986 -0.7081 1.1925
H 0.4924 -1.5730 2.3451
H -1.0170 -2.2630 0.4228
H 0.6190 -2.8678 0.2316
H 1.1834 -0.9385 -1.2159
H -0.1279 -1.8651 -1.9116
H -1.7474 -0.2137 -1.4352
H 0.6670 0.9668 -2.6227
H -0.7657 1.9357 -2.2164
H 0.5714 2.7365 -0.2670
H 1.4905 1.2191 -0.2690
H -1.5051 1.5347 0.2686

C/C=C/F, C3H5F:

Frequencies (harmonic, cm-1): 214, 286, 291, 536, 811, 933, 938, 1070, 1128, 1166, 1291, 1344, 1426, 1491, 1506, 1736, 3040, 3105, 3123, 3186, 3212
Zero-point energy: 1.973 eV
Entropy at 298.15 K (vibrations below 60 cm^-1 counted as 60): 285.6 J/(mol K)
Rotational constants (GHz): 43.384, 3.905, 3.663

9
C/C=C/F
C -1.0915 -0.3471 -0.2000
C 0.2887 0.1804 -0.4249
C 1.1680 0.3090 0.5556
F 2.4070 0.7837 0.3365
H -1.2649 -1.2488 -0.7866
H -1.2526 -0.5890 0.8490
H -1.8419 0.3845 -0.4981
H 0.5876 0.4685 -1.4243
H 0.9996 0.0588 1.5928

C/C=C\F, C3H5F:

Frequencies (harmonic, cm-1): 138, 248, 430, 675, 761, 927, 938, 1026, 1066, 1153, 1270, 1394, 1435, 1500, 1500, 1734, 3046, 3105, 3146, 3191, 3234
Zero-point energy: 1.979 eV
Entropy at 298.15 K (vibrations below 60 cm^-1 counted as 60): 288.1 J/(mol K)
Rotational constants (GHz): 18.009, 5.678, 4.435

9
C/C=C\F
C -0.4256 -0.8595 0.6243
C 0.4257 -0.1290 -0.3617
C 0.3446 1.1657 -0.6288
F -0.5438 1.9658 -0.0090
H 0.1894 -1.3234 1.3949
H -1.1322 -0.1889 1.1049
H -0.9845 -1.6558 0.1335
H 1.1738 -0.6768 -0.9180
H 0.9526 1.7019 -1.3400